Electron affinities of radicals (computed, isolated molecules, 298.15 K, ±0.5 kcal/mol)

| radical | anion | electron affinity (kcal/mol) |
| --- | --- | --- |
| CCCC([O])CC | CCCC([O-])CC | 47.0 |
| C=CCC=C[CH]C(C)=O | C=CCC=C[CH-]C(C)=O | 40.6 |
| [CH2]C(=O)CC=CCC=C | C=CCC=CCC([CH2-])=O | 45.6 |